Computed reaction thermochemistry (gas phase, 298.15 K, ±2 kJ/mol)

reaction,ΔH (kJ/mol),ΔG (kJ/mol)
NC(=O)CCC=O + CO = COC(O)CCC(N)=O,-52.9,-0.2